## Bonds broken and formed, computed (gas phase, 298.15 K, bond dissociation enthalpies in kcal/mol, from a machine-learned potential, ±0.6 kcal/mol)

CCOC(=O)c1cccc(C(C)(C)C)c1 + chloromethane (CCl) → neopentane (CC(C)(C)C) + CCOC(=O)c1cccc(Cl)c1: ΔH -1.8 kcal/mol
  broken: C-C in CCOC(=O)c1cccc(C(C)(C)C)c1 98.9, C-Cl in chloromethane (CCl) 83.6
  formed: C-C in neopentane (CC(C)(C)C) 87.6, C-Cl in CCOC(=O)c1cccc(Cl)c1 96.7